**Conformers (computed, isolated molecules, atoms numbered as in the SMILES, hydrogens last, ±0.1 kcal/mol)**

**C#CC[Si](C)(C)N(C1CCCCC1)S(=O)(=O)[C@@H]1CCCSCC1**

| conformer | shape | relative energy (kcal/mol) |
| --- | --- | --- |
| 1 | C2-C3-Si4-C5 -61°; C3-Si4-N7-C8 -95°; Si4-N7-C8-C9 -71°; Si4-N7-S14-O15 3°; N7-S14-C17-C18 74°; N7 on C8 equatorial | 0.00 |
| 2 | C2-C3-Si4-C5 -62°; C3-Si4-N7-C8 -142°; Si4-N7-C8-C9 -56°; Si4-N7-S14-O15 123°; N7-S14-C17-C18 -174°; N7 on C8 equatorial | 0.46 |
| 3 | C2-C3-Si4-C5 -64°; C3-Si4-N7-C8 57°; Si4-N7-C8-C9 101°; Si4-N7-S14-O15 -166°; N7-S14-C17-C18 -180°; N7 on C8 equatorial | 3.15 |
| 4 | C2-C3-Si4-C5 -68°; C3-Si4-N7-C8 45°; Si4-N7-C8-C9 93°; Si4-N7-S14-O15 -158°; N7-S14-C17-C18 -177°; N7 on C8 equatorial | 3.16 |
| 5 | C2-C3-Si4-C5 11°; C3-Si4-N7-C8 74°; Si4-N7-C8-C9 -43°; Si4-N7-S14-O15 -23°; N7-S14-C17-C18 60°; N7 on C8 equatorial | 3.69 |

**OC1(OC(F)(F)F)CCCCC1**

| conformer | shape | relative energy (kcal/mol) |
| --- | --- | --- |
| 1 | H13-O1-C2-O3 -74°; O1-C2-O3-C4 77°; C2-O3-C4-F5 -41°; O1 on C2 axial; O3 on C2 equatorial | 0.00 |
| 2 | H13-O1-C2-O3 74°; O1-C2-O3-C4 -73°; C2-O3-C4-F5 158°; O1 on C2 equatorial; O3 on C2 axial | 0.20 |
| 3 | H13-O1-C2-O3 62°; O1-C2-O3-C4 75°; C2-O3-C4-F5 77°; O1 on C2 axial; O3 on C2 equatorial | 0.47 |
| 4 | H13-O1-C2-O3 -63°; O1-C2-O3-C4 -69°; C2-O3-C4-F5 -79°; O1 on C2 equatorial; O3 on C2 axial | 0.76 |
| 5 | H13-O1-C2-O3 -66°; O1-C2-O3-C4 159°; C2-O3-C4-F5 -74°; O1 on C2 axial; O3 on C2 equatorial | 1.88 |

**C(=C\c1ccco1)/CCc1ccccc1**

| conformer | shape | relative energy (kcal/mol) |
| --- | --- | --- |
| 1 | C1-C2-C3-C4 -180°; C2-C1-C8-C9 109°; C1-C8-C9-C10 -68°; C8-C9-C10-C11 91° | 0.00 |
| 2 | C1-C2-C3-C4 -179°; C2-C1-C8-C9 -109°; C1-C8-C9-C10 66°; C8-C9-C10-C11 -95° | 0.00 |
| 3 | C1-C2-C3-C4 180°; C2-C1-C8-C9 117°; C1-C8-C9-C10 64°; C8-C9-C10-C11 80° | 0.22 |
| 4 | C1-C2-C3-C4 -180°; C2-C1-C8-C9 118°; C1-C8-C9-C10 179°; C8-C9-C10-C11 91° | 0.25 |

**COc1ccc([C@@H](C=O)/C=C/OC(F)(F)F)cc1**

| conformer | shape | relative energy (kcal/mol) |
| --- | --- | --- |
| 1 | C1-O2-C3-C4 180°; C5-C6-C7-C8 126°; C6-C7-C8-O9 124°; C6-C7-C10-C11 11°; C10-C11-O12-C13 165° | 0.00 |
| 2 | C1-O2-C3-C4 0°; C5-C6-C7-C8 127°; C6-C7-C8-O9 126°; C6-C7-C10-C11 12°; C10-C11-O12-C13 169° | 0.02 |
| 3 | C1-O2-C3-C4 -1°; C5-C6-C7-C8 -53°; C6-C7-C8-O9 115°; C6-C7-C10-C11 113°; C10-C11-O12-C13 -177° | 0.88 |
| 4 | C1-O2-C3-C4 0°; C5-C6-C7-C8 -54°; C6-C7-C8-O9 115°; C6-C7-C10-C11 113°; C10-C11-O12-C13 171° | 0.88 |